Computed positions (bohr), a relaxed molecule. Atoms in no particular order

| atom | x (bohr) | y (bohr) | z (bohr) |
| --- | --- | --- | --- |
| C1 | 3.641 | 4.402 | -0.632 |
| H2 | 0.574 | -4.131 | 0.176 |
| C3 | -3.044 | -2.861 | -4.369 |
| H4 | -1.721 | 3.009 | 2.470 |
| C5 | -3.511 | -1.057 | -2.216 |
| H6 | -4.522 | -0.877 | 1.668 |
| H7 | 6.940 | 2.091 | -0.911 |
| F8 | 4.656 | 6.237 | -2.059 |
| C9 | -3.491 | -2.149 | 0.423 |
| H10 | -2.772 | -1.813 | -6.112 |
| H11 | -4.465 | -3.982 | 0.370 |
| C12 | 0.373 | -1.526 | 3.825 |
| C13 | 0.184 | 2.802 | 1.763 |
| O14 | -3.878 | 1.176 | -2.566 |
| H15 | -1.408 | -4.044 | -3.980 |
| B16 | -0.749 | -2.781 | 1.408 |
| C17 | 1.562 | 0.621 | 2.333 |
| H18 | -1.003 | -0.799 | 5.166 |
| C19 | 1.216 | 4.711 | 0.287 |
| H20 | 0.160 | 6.394 | -0.169 |
| C21 | 3.991 | 0.364 | 1.323 |
| C22 | 5.059 | 2.259 | -0.145 |
| H23 | 1.824 | -2.603 | 4.800 |
| H24 | 5.063 | -1.332 | 1.712 |
| H25 | -4.674 | -4.107 | -4.564 |

Bonds of each atom but hydrogen, with their lengths:
C1: F8 2.536, C19 2.612, C22 2.615
C3: C5 2.847, H10 2.052, H15 2.056, H25 2.061
C5: C3 2.847, C9 2.856, O14 2.290
F8: C1 2.536
C9: C5 2.856, H6 2.057, H11 2.076, B16 2.981
C12: B16 2.945, C17 2.872, H18 2.054, H23 2.053
C13: H4 2.042, C17 2.642, C19 2.624
O14: C5 2.290
B16: H2 2.256, C9 2.981, C12 2.945
C17: C12 2.872, C13 2.642, C21 2.643
C19: C1 2.612, C13 2.624, H20 2.039
C21: C17 2.643, C22 2.624, H24 2.044
C22: C1 2.615, H7 2.038, C21 2.624

Double bond: C5=O14
Aromatic bonds: C1:C19, C1:C22, C13:C17, C13:C19, C17:C21, C21:C22

SMILES: CC(=O)CBCc1ccc(F)cc1

Atoms in the order of the SMILES: C3, C5, O14, C9, B16, C12, C17, C13, C19, C1, F8, C22, C21